## Computed vibrations of COC(=O)CNC(=O)[C@H](N)C(C)C, C8H16N2O3 (gas phase, harmonic)

Vibrational wavenumbers, cm⁻¹: 18, 47, 51, 69, 83, 143, 151, 170, 186, 218, 228, 246, 253, 259, 291, 315, 344, 404, 457, 530, 555, 589, 612, 661, 696, 786, 818, 882, 902, 932, 958, 976, 1020, 1028, 1039, 1050, 1105, 1170, 1177, 1186, 1208, 1219, 1226, 1232, 1248, 1264, 1298, 1356, 1374, 1403, 1407, 1420, 1427, 1484, 1492, 1498, 1498, 1505, 1509, 1515, 1517, 1550, 1662, 1729, 1801, 3025, 3027, 3040, 3053, 3068, 3070, 3085, 3095, 3102, 3111, 3117, 3152, 3186, 3512, 3587, 3603
Zero-point energy: 156.2 kcal/mol
Entropy at 298.15 K (vibrations below 60 cm^-1 counted as 60): 520.5 J/(mol K)
Rotational constants (GHz): 2.182, 0.303, 0.284